Computed bond dissociation enthalpy by substituent (isolated molecules, 298.15 K, ±2 kJ/mol)

| substituent | molecule | product | bond dissociation enthalpy (kJ/mol) |
| --- | --- | --- | --- |
| bromo | Brc1cocc1C1CC1 | Brc1[c]occ1C1CC1 + [H] | 507 |
| acetyl | CC(=O)c1cocc1C1CC1 | CC(=O)c1[c]occ1C1CC1 + [H] | 497 |
| carboxy | O=C(O)c1cocc1C1CC1 | O=C(O)c1[c]occ1C1CC1 + [H] | 503 |
| methoxycarbonyl | COC(=O)c1cocc1C1CC1 | COC(=O)c1[c]occ1C1CC1 + [H] | 503 |
| cyclopropyl | c1occ(C2CC2)c1C1CC1 | [c]1occ(C2CC2)c1C1CC1 + [H] | 499 |
| phenyl | c1ccc(-c2cocc2C2CC2)cc1 | [c]1occ(C2CC2)c1-c1ccccc1 + [H] | 500 |
| dimethylamino | CN(C)c1cocc1C1CC1 | CN(C)c1[c]occ1C1CC1 + [H] | 498 |
| methylthio | CSc1cocc1C1CC1 | CSc1[c]occ1C1CC1 + [H] | 503 |
| vinyl | C=Cc1cocc1C1CC1 | C=Cc1[c]occ1C1CC1 + [H] | 500 |
| cyano | N#Cc1cocc1C1CC1 | N#Cc1[c]occ1C1CC1 + [H] | 505 |
| methylsulfonyl | CS(=O)(=O)c1cocc1C1CC1 | CS(=O)(=O)c1[c]occ1C1CC1 + [H] | 509 |
| acetoxy | CC(=O)Oc1cocc1C1CC1 | CC(=O)Oc1[c]occ1C1CC1 + [H] | 506 |

| substituent | molecule | product | bond dissociation enthalpy (kJ/mol) |
| --- | --- | --- | --- |
| aminomethyl | NCCC(=O)S | [CH2]CN + O=[C]S | 347 |
| 4-cyanophenyl | N#Cc1ccc(CC(=O)S)cc1 | [CH2]c1ccc(C#N)cc1 + O=[C]S | 282 |
| H | CC(=O)S | [CH3] + O=[C]S | 343 |
| oxiranyl | O=C(S)CC1CO1 | O=[C]S + [CH2]C1CO1 | 327 |
| 4-pyridyl | O=C(S)Cc1ccncc1 | O=[C]S + [CH2]c1ccncc1 | 288 |
| 4-aminophenyl | Nc1ccc(CC(=O)S)cc1 | [CH2]c1ccc(N)cc1 + O=[C]S | 285 |
| methylsulfinyl | CS(=O)CC(=O)S | [CH2]S(C)=O + O=[C]S | 337 |
| benzyl | O=C(S)CCc1ccccc1 | O=[C]S + [CH2]Cc1ccccc1 | 344 |
| bromo | O=C(S)CBr | O=[C]S + [CH2]Br | 323 |
| acetyl | CC(=O)CC(=O)S | [CH2]C(C)=O + O=[C]S | 308 |
| difluoromethyl | O=C(S)CC(F)F | O=[C]S + [CH2]C(F)F | 340 |
| cyclobutyl | O=C(S)CC1CCC1 | O=[C]S + [CH2]C1CCC1 | 338 |

| substituent | molecule | product | bond dissociation enthalpy (kJ/mol) |
| --- | --- | --- | --- |
| fluoro | CC(C)CNc1cccc(F)c1 | CC(C)[CH]Nc1cccc(F)c1 + [H] | 383 |
| amino | CC(C)CNc1cccc(N)c1 | CC(C)[CH]Nc1cccc(N)c1 + [H] | 382 |
| chloro | CC(C)CNc1cccc(Cl)c1 | CC(C)[CH]Nc1cccc(Cl)c1 + [H] | 383 |
| methylsulfonyl | CC(C)CNc1cccc(S(C)(=O)=O)c1 | CC(C)[CH]Nc1cccc(S(C)(=O)=O)c1 + [H] | 385 |
| vinyl | C=Cc1cccc(NCC(C)C)c1 | C=Cc1cccc(N[CH]C(C)C)c1 + [H] | 383 |
| carboxy | CC(C)CNc1cccc(C(=O)O)c1 | CC(C)[CH]Nc1cccc(C(=O)O)c1 + [H] | 383 |
| ethynyl | C#Cc1cccc(NCC(C)C)c1 | C#Cc1cccc(N[CH]C(C)C)c1 + [H] | 383 |
| dimethylamino | CC(C)CNc1cccc(N(C)C)c1 | CC(C)[CH]Nc1cccc(N(C)C)c1 + [H] | 383 |
| carbamoyl | CC(C)CNc1cccc(C(N)=O)c1 | CC(C)[CH]Nc1cccc(C(N)=O)c1 + [H] | 383 |
| acetyl | CC(=O)c1cccc(NCC(C)C)c1 | CC(=O)c1cccc(N[CH]C(C)C)c1 + [H] | 382 |
| phenyl | CC(C)CNc1cccc(-c2ccccc2)c1 | CC(C)[CH]Nc1cccc(-c2ccccc2)c1 + [H] | 383 |
| mercapto | CC(C)CNc1cccc(S)c1 | CC(C)[CH]Nc1cccc(S)c1 + [H] | 384 |